# Calculated conformers (isolated molecules, atoms numbered as in the SMILES, hydrogens last, ±0.004 eV)

## O=C1[C@@H](C2CC2)CC[C@H]1F

| conformer | shape | relative energy (eV) |
| --- | --- | --- |
| 1 | C2-C3-C4-C5 -84° | 0.000 |
| 2 | C2-C3-C4-C5 26° | 0.003 |
| 3 | C2-C3-C4-C5 37° | 0.005 |
| 4 | C2-C3-C4-C5 -84° | 0.007 |
| 5 | C2-C3-C4-C5 167° | 0.017 |

## O=C1[C@H](F)CC[C@H]1C1CCC1

| conformer | shape | relative energy (eV) |
| --- | --- | --- |
| 1 | C6-C7-C8-C9 -66° | 0.000 |
| 2 | C6-C7-C8-C9 56° | 0.008 |
| 3 | C6-C7-C8-C9 43° | 0.028 |
| 4 | C6-C7-C8-C9 -68° | 0.036 |
| 5 | C6-C7-C8-C9 -75° | 0.049 |

## O=C1[C@H](F)CC[C@@H]1OC(F)(F)F

| conformer | shape | relative energy (eV) |
| --- | --- | --- |
| 1 | C6-C7-O8-C9 133°; C7-O8-C9-F10 58° | 0.000 |
| 2 | C6-C7-O8-C9 100°; C7-O8-C9-F10 62° | 0.017 |
| 3 | C6-C7-O8-C9 168°; C7-O8-C9-F10 -142° | 0.083 |
| 4 | C6-C7-O8-C9 -55°; C7-O8-C9-F10 74° | 0.121 |

## O=C1[C@H](CCO)CC[C@@H]1O

| conformer | shape | relative energy (eV) |
| --- | --- | --- |
| 1 | C2-C3-C4-C5 50°; C3-C4-C5-O6 46°; C4-C5-O6-H16 -83°; C8-C9-O10-H22 -148°; hydrogen bond O6-H···O1 2.16 Å | 0.000 |
| 2 | C2-C3-C4-C5 -70°; C3-C4-C5-O6 49°; C4-C5-O6-H16 57°; C8-C9-O10-H22 -86°; hydrogen bond O10-H···O6 1.96 Å | 0.018 |
| 3 | C2-C3-C4-C5 70°; C3-C4-C5-O6 -81°; C4-C5-O6-H16 51°; C8-C9-O10-H22 -169°; hydrogen bond O6-H···O1 1.88 Å | 0.042 |
| 4 | C2-C3-C4-C5 73°; C3-C4-C5-O6 63°; C4-C5-O6-H16 -167°; C8-C9-O10-H22 -139°; hydrogen bond O10-H···O1 2.21 Å | 0.045 |
| 5 | C2-C3-C4-C5 -62°; C3-C4-C5-O6 56°; C4-C5-O6-H16 53°; C8-C9-O10-H22 -64° | 0.050 |

## O=C1[C@H](Cc2ccccc2)CC[C@H]1O

| conformer | shape | relative energy (eV) |
| --- | --- | --- |
| 1 | C2-C3-C4-C5 -62°; C3-C4-C5-C6 83°; C12-C13-O14-H28 142°; hydrogen bond O14-H···O1 2.26 Å | 0.000 |
| 2 | C2-C3-C4-C5 176°; C3-C4-C5-C6 -77°; C12-C13-O14-H28 142°; hydrogen bond O14-H···O1 2.26 Å | 0.032 |
| 3 | C2-C3-C4-C5 -64°; C3-C4-C5-C6 -94°; C12-C13-O14-H28 172° | 0.105 |

## O=C1[C@H](Cc2ccccc2)CC[C@@H]1O

| conformer | shape | relative energy (eV) |
| --- | --- | --- |
| 1 | C2-C3-C4-C5 -66°; C3-C4-C5-C6 85°; C12-C13-O14-H28 -136°; hydrogen bond O14-H···O1 2.21 Å | 0.000 |
| 2 | C2-C3-C4-C5 177°; C3-C4-C5-C6 105°; C12-C13-O14-H28 -138°; hydrogen bond O14-H···O1 2.23 Å | 0.023 |
| 3 | C2-C3-C4-C5 175°; C3-C4-C5-C6 97°; C12-C13-O14-H28 -163° | 0.078 |
| 4 | C2-C3-C4-C5 -69°; C3-C4-C5-C6 -94°; C12-C13-O14-H28 -163° | 0.083 |